# Deprotonation enthalpies, calculated (isolated molecules, 298.15 K, ±0.6 kcal/mol)

## CC(=O)CC(=O)C(=O)c1ccc(C#N)cc1

ion formed                          atom  deprotonation enthalpy (kcal/mol)
CC(=O)[CH-]C(=O)C(=O)c1ccc(C#N)cc1  C     324.5

## O=C(O)c1ncc(Cc2ccccc2)cn1

ion formed                    atom  deprotonation enthalpy (kcal/mol)
O=C([O-])c1ncc(Cc2ccccc2)cn1  O     340.8